Effects of one substituent, calculated (isolated molecules, 298.15 K, ±2 kJ/mol)

**Deprotonation enthalpy**

substituent: molecule, product, deprotonation enthalpy (kJ/mol)
trifluoromethoxy: CN(C)NC(=O)NOC(F)(F)F, CN(C)NC(=O)[N-]OC(F)(F)F, 1410.5
ethynyl: C#CNC(=O)NN(C)C, C#C[N-]C(=O)NN(C)C, 1430.9
carboxymethyl: CN(C)NC(=O)NCC(=O)O, CN(C)NC(=O)[N-]CC(=O)O, 1434.1
methylthio: CSNC(=O)NN(C)C, CS[N-]C(=O)NN(C)C, 1471.7
cyclopropyl: CN(C)NC(=O)NC1CC1, CN(C)NC(=O)[N-]C1CC1, 1502.1
cyclobutyl: CN(C)NC(=O)NC1CCC1, CN(C)NC(=O)[N-]C1CCC1, 1505.3
H: CN(C)NC(N)=O, CN(C)NC([NH-])=O, 1517.5

nitro: C=CCCC[N+](=O)[O-], C=CCC[CH-][N+](=O)[O-], 1481.9
peroxycarboxy: C=CCCCC(=O)OO, C=CCC[CH-]C(=O)OO, 1501.3
formyl: C=CCCCC=O, C=CCC[CH-]C=O, 1515.1
acetyl: C=CCCCC(C)=O, C=CCC[CH-]C(C)=O, 1525.3
carboxy: C=CCCCC(=O)O, C=CCC[CH-]C(=O)O, 1535.7
methylsulfonyl: C=CCCCS(C)(=O)=O, C=CCC[CH-]S(C)(=O)=O, 1540.6
methoxycarbonyl: C=CCCCC(=O)OC, C=CCC[CH-]C(=O)OC, 1546.5
cyano: C=CCCCC#N, C=CCC[CH-]C#N, 1561.9
carbamoyl: C=CCCCC(N)=O, C=CCC[CH-]C(N)=O, 1563.0

**Proton affinity**

substituent: molecule, product, proton affinity (kJ/mol)
cyanomethyl: CSCC(=O)CC#N, CSCC(=[OH+])CC#N, 790.0
acetoxy: CSCC(=O)OC(C)=O, CSCC(=[OH+])OC(C)=O, 839.7
phenoxy: CSCC(=O)Oc1ccccc1, CSCC(=[OH+])Oc1ccccc1, 843.9
propargyl: C#CCC(=O)CSC, C#CCC(=[OH+])CSC, 847.8
vinyl: C=CC(=O)CSC, C=CC(=[OH+])CSC, 857.6
2-oxopropyl: CSCC(=O)CC(C)=O, CSCC(=[OH+])CC(C)=O, 859.5
dimethylphosphino: CSCC(=O)P(C)C, CSCC(=[OH+])P(C)C, 862.6
cyclopropyl: CSCC(=O)C1CC1, CSCC(=[OH+])C1CC1, 876.5
amino: CSCC(N)=O, CSCC(N)=[OH+], 881.8
2-thienyl: CSCC(=O)c1cccs1, CSCC(=[OH+])c1cccs1, 890.2